**Computed bond dissociation enthalpies (gas phase, 298.15 K, ±0.02 eV)**

C#CN1CCOC(C=C)C1:

{"bond": "C-H", "radicals_formed": "C#CN1CCO[C](C=C)C1 + hydrogen atom, [H]", "bond_dissociation_enthalpy_ev": 3.608}
{"bond": "C-H", "radicals_formed": "C#CN1[CH]COC(C=C)C1 + hydrogen atom, [H]", "bond_dissociation_enthalpy_ev": 4.099}
{"bond": "C-H", "radicals_formed": "C#CN1[CH]C(C=C)OCC1 + hydrogen atom, [H]", "bond_dissociation_enthalpy_ev": 4.125}
{"bond": "C-H", "radicals_formed": "C#CN1C[CH]OC(C=C)C1 + hydrogen atom, [H]", "bond_dissociation_enthalpy_ev": 4.232}
{"bond": "C-C", "radicals_formed": "C#CN1C[CH]OCC1 + vinyl radical, [CH]=C", "bond_dissociation_enthalpy_ev": 4.306}
{"bond": "C-H", "radicals_formed": "C#CN1CCOC([C]=C)C1 + hydrogen atom, [H]", "bond_dissociation_enthalpy_ev": 4.763}
{"bond": "C-H", "radicals_formed": "[CH]=CC1CN(C#C)CCO1 + hydrogen atom, [H]", "bond_dissociation_enthalpy_ev": 4.840}
{"bond": "C-H", "radicals_formed": "[C]#CN1CCOC(C=C)C1 + hydrogen atom, [H]", "bond_dissociation_enthalpy_ev": 4.936}
{"bond": "C-N", "radicals_formed": "[C]#C + C=CC1C[N]CCO1", "bond_dissociation_enthalpy_ev": 4.948}

CC(C)(C)CC(N)(C#N)CCO:

{"bond": "C-C", "radicals_formed": "[CH2]C(C)(C)C + N#C[C](N)CCO", "bond_dissociation_enthalpy_ev": 3.060}
{"bond": "C-C", "radicals_formed": "CC(C)(C)C[C](N)C#N + [CH2]CO", "bond_dissociation_enthalpy_ev": 3.081}
{"bond": "C-N", "radicals_formed": "CC(C)(C)C[C](C#N)CCO + amino radical, [NH2]", "bond_dissociation_enthalpy_ev": 3.220}
{"bond": "C-C", "radicals_formed": "tert-butyl radical, C[C](C)C + [CH2]C(N)(C#N)CCO", "bond_dissociation_enthalpy_ev": 3.666}
{"bond": "C-C", "radicals_formed": "methyl radical, [CH3] + C[C](C)CC(N)(C#N)CCO", "bond_dissociation_enthalpy_ev": 3.704}
{"bond": "C-C", "radicals_formed": "[CH2]C(N)(C#N)CC(C)(C)C + [CH2]O", "bond_dissociation_enthalpy_ev": 3.858}
{"bond": "C-H", "radicals_formed": "CC(C)(C)CC(N)(C#N)C[CH]O + hydrogen atom, [H]", "bond_dissociation_enthalpy_ev": 4.004}
{"bond": "C-O", "radicals_formed": "[CH2]CC(N)(C#N)CC(C)(C)C + hydroxyl radical, [OH]", "bond_dissociation_enthalpy_ev": 4.120}
{"bond": "C-H", "radicals_formed": "CC(C)(C)[CH]C(N)(C#N)CCO + hydrogen atom, [H]", "bond_dissociation_enthalpy_ev": 4.302}
{"bond": "N-H", "radicals_formed": "CC(C)(C)CC([NH])(C#N)CCO + hydrogen atom, [H]", "bond_dissociation_enthalpy_ev": 4.382}
{"bond": "C-H", "radicals_formed": "[CH2]C(C)(C)CC(N)(C#N)CCO + hydrogen atom, [H]", "bond_dissociation_enthalpy_ev": 4.387}
{"bond": "C-H", "radicals_formed": "CC(C)(C)CC(N)(C#N)[CH]CO + hydrogen atom, [H]", "bond_dissociation_enthalpy_ev": 4.433}
{"bond": "O-H", "radicals_formed": "CC(C)(C)CC(N)(C#N)CC[O] + hydrogen atom, [H]", "bond_dissociation_enthalpy_ev": 4.632}
{"bond": "C-C", "radicals_formed": "CC(C)(C)C[C](N)CCO + [C]#N", "bond_dissociation_enthalpy_ev": 4.670}

CN(CCN)C(=O)CCN:

{"bond": "C-C", "radicals_formed": "[CH2]N(C)C(=O)CCN + [CH2]N", "bond_dissociation_enthalpy_ev": 3.239}
{"bond": "C-C", "radicals_formed": "[CH2]C(=O)N(C)CCN + [CH2]N", "bond_dissociation_enthalpy_ev": 3.510}
{"bond": "C-N", "radicals_formed": "[CH2]CN(C)C(=O)CCN + amino radical, [NH2]", "bond_dissociation_enthalpy_ev": 3.751}
{"bond": "C-N", "radicals_formed": "[CH2]CC(=O)N(C)CCN + amino radical, [NH2]", "bond_dissociation_enthalpy_ev": 3.767}
{"bond": "C-C", "radicals_formed": "CN([C]=O)CCN + [CH2]CN", "bond_dissociation_enthalpy_ev": 3.779}
{"bond": "C-N", "radicals_formed": "methyl radical, [CH3] + NCC[N]C(=O)CCN", "bond_dissociation_enthalpy_ev": 3.835}
{"bond": "C-H", "radicals_formed": "CN(C[CH]N)C(=O)CCN + hydrogen atom, [H]", "bond_dissociation_enthalpy_ev": 3.901}
{"bond": "C-N", "radicals_formed": "C[N]CCN + NCC[C]=O", "bond_dissociation_enthalpy_ev": 3.923}
{"bond": "C-N", "radicals_formed": "C[N]C(=O)CCN + [CH2]CN", "bond_dissociation_enthalpy_ev": 3.943}
{"bond": "C-H", "radicals_formed": "CN(CCN)C(=O)C[CH]N + hydrogen atom, [H]", "bond_dissociation_enthalpy_ev": 3.988}
{"bond": "C-H", "radicals_formed": "CN([CH]CN)C(=O)CCN + hydrogen atom, [H]", "bond_dissociation_enthalpy_ev": 4.049}
{"bond": "C-H", "radicals_formed": "[CH2]N(CCN)C(=O)CCN + hydrogen atom, [H]", "bond_dissociation_enthalpy_ev": 4.069}
{"bond": "C-H", "radicals_formed": "CN(CCN)C(=O)[CH]CN + hydrogen atom, [H]", "bond_dissociation_enthalpy_ev": 4.171}
{"bond": "N-H", "radicals_formed": "CN(CC[NH])C(=O)CCN + hydrogen atom, [H]", "bond_dissociation_enthalpy_ev": 4.348}
{"bond": "N-H", "radicals_formed": "CN(CCN)C(=O)CC[NH] + hydrogen atom, [H]", "bond_dissociation_enthalpy_ev": 4.358}

CN(CS)C(=O)CCC#N:

{"bond": "C-S", "radicals_formed": "[CH2]N(C)C(=O)CCC#N + sulfanyl radical, [SH]", "bond_dissociation_enthalpy_ev": 3.013}
{"bond": "C-C", "radicals_formed": "[CH2]C(=O)N(C)CS + [CH2]C#N", "bond_dissociation_enthalpy_ev": 3.488}
{"bond": "C-N", "radicals_formed": "C[N]C(=O)CCC#N + [CH2]S", "bond_dissociation_enthalpy_ev": 3.720}
{"bond": "C-C", "radicals_formed": "CN([C]=O)CS + [CH2]CC#N", "bond_dissociation_enthalpy_ev": 3.824}
{"bond": "S-H", "radicals_formed": "CN(C[S])C(=O)CCC#N + hydrogen atom, [H]", "bond_dissociation_enthalpy_ev": 3.832}
{"bond": "C-N", "radicals_formed": "methyl radical, [CH3] + N#CCCC(=O)[N]CS", "bond_dissociation_enthalpy_ev": 3.918}
{"bond": "C-N", "radicals_formed": "C[N]CS + N#CCC[C]=O", "bond_dissociation_enthalpy_ev": 4.051}
{"bond": "C-H", "radicals_formed": "CN([CH]S)C(=O)CCC#N + hydrogen atom, [H]", "bond_dissociation_enthalpy_ev": 4.059}
{"bond": "C-H", "radicals_formed": "CN(CS)C(=O)C[CH]C#N + hydrogen atom, [H]", "bond_dissociation_enthalpy_ev": 4.060}
{"bond": "C-H", "radicals_formed": "[CH2]N(CS)C(=O)CCC#N + hydrogen atom, [H]", "bond_dissociation_enthalpy_ev": 4.062}
{"bond": "C-H", "radicals_formed": "CN(CS)C(=O)[CH]CC#N + hydrogen atom, [H]", "bond_dissociation_enthalpy_ev": 4.180}
{"bond": "C-C", "radicals_formed": "[CH2]CC(=O)N(C)CS + [C]#N", "bond_dissociation_enthalpy_ev": 5.261}

CC(=O)NCCC(C)C(C)=O:

{"bond": "C-C", "radicals_formed": "CC(=O)[CH]CCNC(C)=O + methyl radical, [CH3]", "bond_dissociation_enthalpy_ev": 3.467}
{"bond": "C-C", "radicals_formed": "[CH2]CNC(C)=O + C[CH]C(C)=O", "bond_dissociation_enthalpy_ev": 3.597}
{"bond": "C-C", "radicals_formed": "C[CH]CCNC(C)=O + acetyl radical, C[C]=O", "bond_dissociation_enthalpy_ev": 3.656}
{"bond": "C-C", "radicals_formed": "CC(=O)NCCC(C)[C]=O + methyl radical, [CH3]", "bond_dissociation_enthalpy_ev": 3.704}
{"bond": "C-C", "radicals_formed": "[CH2]NC(C)=O + [CH2]C(C)C(C)=O", "bond_dissociation_enthalpy_ev": 3.760}
{"bond": "C-H", "radicals_formed": "C[C](CCNC(C)=O)C(C)=O + hydrogen atom, [H]", "bond_dissociation_enthalpy_ev": 3.840}
{"bond": "C-C", "radicals_formed": "methyl radical, [CH3] + CC(=O)C(C)CCN[C]=O", "bond_dissociation_enthalpy_ev": 3.845}
{"bond": "C-H", "radicals_formed": "CC(=O)N[CH]CC(C)C(C)=O + hydrogen atom, [H]", "bond_dissociation_enthalpy_ev": 4.014}
{"bond": "C-H", "radicals_formed": "[CH2]C(=O)C(C)CCNC(C)=O + hydrogen atom, [H]", "bond_dissociation_enthalpy_ev": 4.184}
{"bond": "C-N", "radicals_formed": "CC([NH])=O + [CH2]CC(C)C(C)=O", "bond_dissociation_enthalpy_ev": 4.271}
{"bond": "C-H", "radicals_formed": "[CH2]C(=O)NCCC(C)C(C)=O + hydrogen atom, [H]", "bond_dissociation_enthalpy_ev": 4.279}
{"bond": "C-N", "radicals_formed": "acetyl radical, C[C]=O + CC(=O)C(C)CC[NH]", "bond_dissociation_enthalpy_ev": 4.281}
{"bond": "C-H", "radicals_formed": "CC(=O)NC[CH]C(C)C(C)=O + hydrogen atom, [H]", "bond_dissociation_enthalpy_ev": 4.314}
{"bond": "C-H", "radicals_formed": "[CH2]C(CCNC(C)=O)C(C)=O + hydrogen atom, [H]", "bond_dissociation_enthalpy_ev": 4.379}
{"bond": "N-H", "radicals_formed": "CC(=O)[N]CCC(C)C(C)=O + hydrogen atom, [H]", "bond_dissociation_enthalpy_ev": 4.657}

COc1ccc(C(=CCCO)C2CC2)cc1:

{"bond": "C-O", "radicals_formed": "methyl radical, [CH3] + [O]c1ccc(C(=CCCO)C2CC2)cc1", "bond_dissociation_enthalpy_ev": 2.696}
{"bond": "C-C", "radicals_formed": "[CH2]C=C(c1ccc(OC)cc1)C1CC1 + [CH2]O", "bond_dissociation_enthalpy_ev": 2.953}
{"bond": "C-H", "radicals_formed": "COc1ccc(C(=C[CH]CO)C2CC2)cc1 + hydrogen atom, [H]", "bond_dissociation_enthalpy_ev": 3.514}
{"bond": "C-H", "radicals_formed": "COc1ccc(C(=CCCO)[C]2CC2)cc1 + hydrogen atom, [H]", "bond_dissociation_enthalpy_ev": 4.075}
{"bond": "C-H", "radicals_formed": "COc1ccc(C(=CC[CH]O)C2CC2)cc1 + hydrogen atom, [H]", "bond_dissociation_enthalpy_ev": 4.117}
{"bond": "C-O", "radicals_formed": "[CH2]CC=C(c1ccc(OC)cc1)C1CC1 + hydroxyl radical, [OH]", "bond_dissociation_enthalpy_ev": 4.134}
{"bond": "C-H", "radicals_formed": "[CH2]Oc1ccc(C(=CCCO)C2CC2)cc1 + hydrogen atom, [H]", "bond_dissociation_enthalpy_ev": 4.231}
{"bond": "C-C", "radicals_formed": "[CH]=C(c1ccc(OC)cc1)C1CC1 + [CH2]CO", "bond_dissociation_enthalpy_ev": 4.392}
{"bond": "C-C", "radicals_formed": "COc1ccc([C]=CCCO)cc1 + [CH]1CC1", "bond_dissociation_enthalpy_ev": 4.398}
{"bond": "C-O", "radicals_formed": "methoxy radical, C[O] + OCCC=C(c1cc[c]cc1)C1CC1", "bond_dissociation_enthalpy_ev": 4.412}
{"bond": "O-H", "radicals_formed": "COc1ccc(C(=CCC[O])C2CC2)cc1 + hydrogen atom, [H]", "bond_dissociation_enthalpy_ev": 4.586}
{"bond": "C-H", "radicals_formed": "COc1ccc(C(=[C]CCO)C2CC2)cc1 + hydrogen atom, [H]", "bond_dissociation_enthalpy_ev": 4.642}
{"bond": "C-H", "radicals_formed": "COc1ccc(C(=CCCO)C2[CH]C2)cc1 + hydrogen atom, [H]", "bond_dissociation_enthalpy_ev": 4.695}
{"bond": "C-H", "radicals_formed": "COc1c[c]c(C(=CCCO)C2CC2)cc1 + hydrogen atom, [H]", "bond_dissociation_enthalpy_ev": 4.837}
{"bond": "C-C", "radicals_formed": "COc1cc[c]cc1 + OCCC=[C]C1CC1", "bond_dissociation_enthalpy_ev": 4.850}
{"bond": "C-H", "radicals_formed": "COc1[c]cc(C(=CCCO)C2CC2)cc1 + hydrogen atom, [H]", "bond_dissociation_enthalpy_ev": 4.874}